## Tautomers (calculated, isolated molecules, 298.15 K, ±1.9 to 4 kJ/mol)

tautomer A,tautomer B,ΔH (A to B) (kJ/mol),ΔG (A to B) (kJ/mol)
CCOC(O)=CS(C)(=O)=O,CCOC(=O)CS(C)(=O)=O,-63,-64
C=C(O)Oc1ccc2cc[nH]c2c1,CC(=O)Oc1ccc2cc[nH]c2c1,-100,-102
CN(C)CN=C(O)OCCl,CN(C)CNC(=O)OCCl,-62,-65
OC(S)=CC=C(O)Oc1ccccc1,O=C(S)CCC(=O)Oc1ccccc1,-156,-154
O=C(CCC(O)=S)Oc1ccccc1,O=C(S)CCC(=O)Oc1ccccc1,-16,-18
O=C(CC=C(O)S)Oc1ccccc1,O=C(S)CCC(=O)Oc1ccccc1,-66,-68
O=C(S)CC=C(O)Oc1ccccc1,O=C(S)CCC(=O)Oc1ccccc1,-92,-95
C=C(O)Oc1cc(Cc2ccccc2)no1,CC(=O)Oc1cc(Cc2ccccc2)no1,-110,-111
CN=C(C=CO)C(F)(F)F,CN=C(CC=O)C(F)(F)F,14,8
CNC(=CC=O)C(F)(F)F,CN=C(CC=O)C(F)(F)F,35,29
OC(O)=CCOC(O)=Cc1ccc(F)cc1,O=C(O)CCOC(=O)Cc1ccc(F)cc1,-203,-201
O=C(O)CCOC(O)=Cc1ccc(F)cc1,O=C(O)CCOC(=O)Cc1ccc(F)cc1,-89,-90
O=C(Cc1ccc(F)cc1)OCC=C(O)O,O=C(O)CCOC(=O)Cc1ccc(F)cc1,-80,-83
C=CN(C(=O)c1ccc2ccccc2c1OCC)c1nn[nH]n1,C=CN(C(=O)c1ccc2ccccc2c1OCC)c1nnn[nH]1,-4,-2